Calculated conformers (gas phase, atoms numbered as in the SMILES, hydrogens last, ±0.1 kcal/mol)

C[Si](C)(C)N(CN)C(=O)O:

| conformer | shape | energy above the lowest (kcal/mol) |
| --- | --- | --- |
| 1 | C1-Si2-N5-C6 -1°; Si2-N5-C6-N7 -102°; N5-C6-N7-H22 58°; Si2-N5-C8-O9 175°; N5-C8-O10-H24 179° | 0.00 |
| 2 | C1-Si2-N5-C6 2°; Si2-N5-C6-N7 98°; N5-C6-N7-H22 -58°; Si2-N5-C8-O9 4°; N5-C8-O10-H24 -179° | 0.18 |
| 3 | C1-Si2-N5-C6 -128°; Si2-N5-C6-N7 -81°; N5-C6-N7-H22 -74°; Si2-N5-C8-O9 164°; N5-C8-O10-H24 178° | 0.81 |
| 4 | C1-Si2-N5-C6 16°; Si2-N5-C6-N7 -129°; N5-C6-N7-H22 67°; Si2-N5-C8-O9 -6°; N5-C8-O10-H24 -18°; hydrogen bond O10-H···N7 1.81 Å | 2.59 |

C[Si](C)(C)N(OC(F)(F)F)C(=O)O:

| conformer | shape | energy above the lowest (kcal/mol) |
| --- | --- | --- |
| 1 | C1-Si2-N5-O6 112°; Si2-N5-O6-C7 104°; N5-O6-C7-F8 -61°; Si2-N5-C11-O12 -20°; N5-C11-O13-H23 179° | 0.00 |
| 2 | C1-Si2-N5-O6 -15°; Si2-N5-O6-C7 110°; N5-O6-C7-F8 60°; Si2-N5-C11-O12 154°; N5-C11-O13-H23 -180° | 1.31 |

C[Si](C)(C)N([SiH3])C(=O)O:

| conformer | shape | energy above the lowest (kcal/mol) |
| --- | --- | --- |
| 1 | C1-Si2-N5-Si6 -118°; Si2-N5-C7-O8 0°; N5-C7-O9-H22 180° | 0.00 |
| 2 | C1-Si2-N5-Si6 -119°; Si2-N5-C7-O8 -179°; N5-C7-O9-H22 -180° | 0.11 |

Cc1ccc(N(C(=O)O)[S@](C)=O)cc1:

| conformer | shape | energy above the lowest (kcal/mol) |
| --- | --- | --- |
| 1 | C4-C5-N6-C7 59°; C5-N6-C7-O8 -162°; N6-C7-O9-H20 180°; C5-N6-S10-C11 77° | 0.00 |
| 2 | C4-C5-N6-C7 58°; C5-N6-C7-O8 -162°; N6-C7-O9-H20 179°; C5-N6-S10-C11 77° | 0.00 |
| 3 | C4-C5-N6-C7 54°; C5-N6-C7-O8 13°; N6-C7-O9-H20 16°; C5-N6-S10-C11 -115°; hydrogen bond O9-H···O12 1.72 Å | 0.29 |
| 4 | C4-C5-N6-C7 -128°; C5-N6-C7-O8 -158°; N6-C7-O9-H20 1°; C5-N6-S10-C11 78° | 2.39 |
| 5 | C4-C5-N6-C7 121°; C5-N6-C7-O8 -4°; N6-C7-O9-H20 -179°; C5-N6-S10-C11 108° | 2.43 |